## Geometry, calculated (isolated molecules, Å, at the energy minimum)

### CC(=O)[C@H]1C[C@@H](/C=N\O)[C@@]2(OCc3nn[nH]n3)CCS[C@H]2C1, C13H19N5O3S

Rotational constants (GHz): 0.458, 0.166, 0.140

41
CC(=O)[C@H]1C[C@@H](/C=N\O)[C@@]2(OCc3nn[nH]n3)CCS[C@H]2C1 C13H19N5O3S
C 2.238 3.623 2.128
C 2.833 2.657 1.132
O 4.021 2.649 0.897
C 1.904 1.674 0.442
C 1.608 0.494 1.371
C 0.774 -0.558 0.640
C 0.489 -1.729 1.530
N 0.555 -2.964 1.218
O 0.972 -3.135 -0.108
C -0.539 0.011 0.061
O -1.203 -1.003 -0.691
C -0.703 -1.314 -1.979
C -1.450 -2.510 -2.449
N -2.658 -2.433 -3.058
N -3.025 -3.661 -3.311
N -2.047 -4.421 -2.859
N -1.037 -3.766 -2.314
C -1.598 0.405 1.087
C -2.725 1.068 0.298
S -1.942 1.966 -1.091
C -0.288 1.288 -0.755
C 0.590 2.299 -0.016
H 3.037 4.102 2.684
H 1.662 4.382 1.597
H 1.554 3.117 2.809
H 2.461 1.299 -0.420
H 2.541 0.038 1.705
H 1.081 0.843 2.264
H 1.364 -0.915 -0.204
H 0.186 -1.556 2.557
H 0.792 -4.063 -0.274
H 0.362 -1.545 -1.954
H -0.900 -0.496 -2.675
H -2.070 -5.424 -2.936
H -1.961 -0.480 1.608
H -1.181 1.094 1.820
H -3.293 1.771 0.902
H -3.395 0.320 -0.117
H 0.184 1.043 -1.708
H 0.768 3.149 -0.676
H 0.039 2.683 0.844

### CC(=O)[C@@H]1C[C@H](/C=N/O)[C@]2(OCc3nn[nH]n3)CCS[C@H]2C1, C13H19N5O3S

Rotational constants (GHz): 0.339, 0.182, 0.168

41
CC(=O)[C@@H]1C[C@H](/C=N/O)[C@]2(OCc3nn[nH]n3)CCS[C@H]2C1 C13H19N5O3S
C 1.052 -3.722 -1.938
C 0.255 -2.446 -2.046
O -0.842 -2.437 -2.566
C 0.917 -1.184 -1.512
C 0.951 -1.165 0.033
C -0.358 -0.728 0.719
C -1.425 -1.778 0.692
N -1.864 -2.212 1.808
O -2.850 -3.188 1.606
C -0.821 0.602 0.099
O 0.227 1.566 0.247
C 0.424 2.084 1.545
C 1.848 2.502 1.637
N 2.884 1.628 1.619
N 3.973 2.348 1.690
N 3.565 3.600 1.751
N 2.253 3.761 1.720
C -2.145 1.175 0.584
C -2.424 2.381 -0.313
S -1.832 1.936 -1.985
C -1.007 0.420 -1.403
C 0.302 0.094 -2.099
H 0.411 -4.576 -2.134
H 1.849 -3.693 -2.683
H 1.527 -3.821 -0.963
H 1.961 -1.247 -1.834
H 1.727 -0.464 0.338
H 1.242 -2.143 0.419
H -0.136 -0.569 1.776
H -1.817 -2.173 -0.242
H -3.086 -3.433 2.503
H 0.225 1.336 2.315
H -0.212 2.953 1.730
H 4.209 4.370 1.812
H -2.922 0.421 0.458
H -2.124 1.450 1.640
H -3.483 2.619 -0.357
H -1.877 3.259 0.027
H -1.695 -0.408 -1.560
H 0.128 -0.042 -3.166
H 0.993 0.925 -1.968

### CC(=O)[C@H]1C[C@H](/C=N/O)CCC[C@@H]1F, C10H16FNO2

Rotational constants (GHz): 0.784, 0.567, 0.388

30
CC(=O)[C@H]1C[C@H](/C=N/O)CCC[C@@H]1F C10H16FNO2
C -1.343 -1.200 2.757
C -1.505 -1.303 1.269
O -2.195 -2.147 0.740
C -0.758 -0.283 0.417
C -0.028 -1.001 -0.725
C 1.252 -0.318 -1.197
C 2.425 -0.594 -0.306
N 2.299 -1.271 0.764
O 3.529 -1.362 1.436
C 1.136 1.207 -1.375
C -0.207 1.690 -1.922
C -1.250 1.920 -0.830
C -1.792 0.683 -0.146
F -2.590 1.135 0.917
H -0.287 -1.308 3.010
H -1.932 -1.962 3.256
H -1.656 -0.206 3.079
H -0.055 0.264 1.049
H 0.213 -2.016 -0.415
H -0.714 -1.102 -1.567
H 1.498 -0.741 -2.177
H 3.396 -0.178 -0.571
H 3.317 -1.920 2.187
H 1.945 1.534 -2.031
H 1.312 1.697 -0.413
H -0.053 2.645 -2.427
H -0.583 1.002 -2.683
H -0.812 2.553 -0.055
H -2.103 2.464 -1.238
H -2.456 0.119 -0.805